## Reaction enthalpies from bond strengths, calculated (isolated molecules, 298.15 K, bond dissociation enthalpies in kJ/mol, ±3 kJ/mol)

CC(=O)Nc1ccc2nc(C#N)[nH]c2c1 + ClCl -> Cl + CC(=O)Nc1ccc2nc(C#N)[nH]c2c1Cl; broken H-C in CC(=O)Nc1ccc2nc(C#N)[nH]c2c1 478.3, Cl-Cl in ClCl 242.0; formed H-Cl in Cl 431.1, C-Cl in CC(=O)Nc1ccc2nc(C#N)[nH]c2c1Cl 405.7; ΔH 720.3 - 836.8 = -116.5 kJ/mol

C=CCNS(=O)(=O)c1cccc(O)c1 + C -> CO + C=CCNS(=O)(=O)c1ccccc1; broken O-C in C=CCNS(=O)(=O)c1cccc(O)c1 466.9, C-H in C 438.0; formed O-C in CO 384.1, C-H in C=CCNS(=O)(=O)c1ccccc1 473.3; ΔH 904.9 - 857.4 = 47.5 kJ/mol

CCc1cccc(OCC(C)(C)C)c1 + Cl -> CCc1ccc(Cl)c(OCC(C)(C)C)c1 + [H][H]; broken C-H in CCc1cccc(OCC(C)(C)C)c1 472.2, Cl-H in Cl 431.1; formed C-Cl in CCc1ccc(Cl)c(OCC(C)(C)C)c1 401.6, H-H in [H][H] 435.4; ΔH 903.3 - 837.0 = 66.3 kJ/mol